# Enthalpies of isomers (computed, isolated molecules, 298.15 K, machine-learned potential, ±0.009 eV)

## C7H13N

isomer           relative enthalpy (eV)
CC/C(=C/N)C1CC1  0.000
CC/C(=C\N)C1CC1  0.039

## C10H7F3O

isomer                      relative enthalpy (eV)
O=Cc1cccc(/C=C/C(F)(F)F)c1  0.000
O=Cc1cccc(/C=C\C(F)(F)F)c1  0.167